Computed conformers (gas phase, atoms numbered as in the SMILES, hydrogens last, ±0.1 kcal/mol)

O=[N+]([O-])[C@@H]1CCS[C@@H](C(F)F)C1

{"conformer": "1", "shape": "O1-N2-C4-C5 -115°; S7-C8-C9-F10 -174°; N2 on C4 equatorial; C9 on C8 axial", "delta_e_kcal_per_mol": 0.00}
{"conformer": "2", "shape": "O1-N2-C4-C5 126°; S7-C8-C9-F10 -174°; N2 on C4 axial; C9 on C8 equatorial", "delta_e_kcal_per_mol": 1.05}
{"conformer": "3", "shape": "O1-N2-C4-C5 127°; S7-C8-C9-F10 -179°; N2 on C4 axial; C9 on C8 equatorial", "delta_e_kcal_per_mol": 1.61}
{"conformer": "4", "shape": "O1-N2-C4-C5 -114°; S7-C8-C9-F10 -67°; N2 on C4 equatorial; C9 on C8 axial", "delta_e_kcal_per_mol": 1.90}
{"conformer": "5", "shape": "O1-N2-C4-C5 52°; S7-C8-C9-F10 -172°", "delta_e_kcal_per_mol": 4.15}

O=[N+]([O-])[C@@H]1CCS[C@H](C(F)F)C1

{"conformer": "1", "shape": "O1-N2-C4-C5 -115°; S7-C8-C9-F10 61°; N2 on C4 equatorial; C9 on C8 equatorial", "delta_e_kcal_per_mol": 0.00}
{"conformer": "2", "shape": "O1-N2-C4-C5 177°; S7-C8-C9-F10 173°; N2 on C4 axial; C9 on C8 axial", "delta_e_kcal_per_mol": 0.89}
{"conformer": "3", "shape": "O1-N2-C4-C5 -119°; S7-C8-C9-F10 -60°; N2 on C4 equatorial; C9 on C8 equatorial", "delta_e_kcal_per_mol": 1.23}
{"conformer": "4", "shape": "O1-N2-C4-C5 65°; S7-C8-C9-F10 -68°", "delta_e_kcal_per_mol": 2.55}
{"conformer": "5", "shape": "O1-N2-C4-C5 39°; S7-C8-C9-F10 -75°", "delta_e_kcal_per_mol": 3.59}